**Bonds broken and formed, calculated (gas phase, 298.15 K, bond dissociation enthalpies in kJ/mol, ±2 kJ/mol)**

CCC=C(O)CS(C)=O + OO → CS(=O)CC(O)=CO + CCO: ΔH -219 kJ/mol
  broken: C-C in CCC=C(O)CS(C)=O 436, O-O in OO 210
  formed: C-O in CS(=O)CC(O)=CO 472, C-O in CCO 393

CCCOC(=N)CSC + C → CCCOC(C)=N + CSC: ΔH 14 kJ/mol
  broken: C-C in CCCOC(=N)CSC 364, C-H in C 438
  formed: C-C in CCCOC(C)=N 397, C-H in CSC 391

SC1=CC(Cl)C1 + O → OC1C=C(S)C1 + Cl: ΔH 19 kJ/mol
  broken: C-Cl in SC1=CC(Cl)C1 317, O-H in O 496
  formed: C-O in OC1C=C(S)C1 363, Cl-H in Cl 431